**Reaction enthalpies from bond strengths (computed, isolated molecules, 298.15 K, bond dissociation enthalpies in kcal/mol, ±0.5 kcal/mol)**

CC(=O)c1cnoc1 + ClCl → Clc1cnoc1 + CC(=O)Cl; broken C-C in CC(=O)c1cnoc1 105.5, Cl-Cl in ClCl 57.8; formed C-Cl in Clc1cnoc1 100.3, C-Cl in CC(=O)Cl 84.2; ΔH 163.3 - 184.5 = -21.2 kcal/mol